## Computed bond lengths and angles (isolated molecules, atoms numbered as in the SMILES, hydrogens last)

### CC(C)(COc1cc[nH]n1)OC(F)(F)F

bond: length (Å)
C1-C2: 1.517
C2-C3: 1.517
C2-C4: 1.523
C4-O5: 1.421
O5-C6: 1.345
C6:C7: 1.410
C7:C8: 1.375
C8:N9: 1.348
N9:N10: 1.353
C2-O11: 1.463
O11-C12: 1.332
C12-F13: 1.341
C12-F14: 1.340
C12-F15: 1.325
N10:C6: 1.322
C1-H16: 1.086
C1-H17: 1.089
C1-H18: 1.088
C3-H19: 1.088
C3-H20: 1.087
C3-H21: 1.088
C4-H22: 1.090
C4-H23: 1.091
C7-H24: 1.074
C8-H25: 1.075
N9-H26: 1.001

angle: value (degrees)
C1-C2-C3: 112.2
C1-C2-C4: 110.9
C1-C2-O11: 109.4
C3-C2-C4: 110.7
C3-C2-O11: 113.0
C4-C2-O11: 99.9
C2-C4-O5: 107.3
C4-O5-C6: 114.8
O5-C6-C7: 124.3
O5-C6-N10: 122.7
C7-C6-N10: 113.0
C6-C7-C8: 103.6
C7-C8-N9: 106.9
C8-N9-N10: 113.0

### CC(C)(COc1ccco1)c1ccccc1NN

bond: length (Å)
C1-C2: 1.537
C2-C3: 1.535
C2-C4: 1.528
C4-O5: 1.439
O5-C6: 1.339
C6:C7: 1.353
C7:C8: 1.435
C8:C9: 1.353
C9:O10: 1.366
C2-C11: 1.541
C11:C12: 1.396
C12:C13: 1.392
C13:C14: 1.382
C14:C15: 1.388
C15:C16: 1.399
C16-N17: 1.401
N17-N18: 1.411
O10:C6: 1.357
C16:C11: 1.423
C1-H19: 1.088
C1-H20: 1.090
C1-H21: 1.090
C3-H22: 1.090
C3-H23: 1.091
C3-H24: 1.083
C4-H25: 1.092
C4-H26: 1.093
C7-H27: 1.075
C8-H28: 1.075
C9-H29: 1.073
C12-H30: 1.078
C13-H31: 1.080
C14-H32: 1.081
C15-H33: 1.079
N17-H34: 1.006
N18-H35: 1.016
N18-H36: 1.011

angle: value (degrees)
C1-C2-C3: 105.8
C1-C2-C4: 103.3
C1-C2-C11: 111.3
C3-C2-C4: 111.1
C3-C2-C11: 112.4
C4-C2-C11: 112.3
C2-C4-O5: 111.6
C4-O5-C6: 114.0
O5-C6-C7: 132.1
O5-C6-O10: 116.4
C7-C6-O10: 111.5
C6-C7-C8: 105.4
C7-C8-C9: 106.4
C8-C9-O10: 110.6